Isomers, computed (gas phase, 298.15 K)

C11H11NO (±2 kJ/mol)

isomer	relative enthalpy (kJ/mol)
CCC(=O)Cc1ccc(C#N)cc1	0
N#CCCC(=O)Cc1ccccc1	6
C#CCC(=O)Cc1ccc(N)cc1	149

C7H11F3N2OS (±1 kJ/mol)

isomer	relative enthalpy (kJ/mol)
CN/C(=N/OC(F)(F)F)[C@H]1CCCS1	0
CN/C(=N\OC(F)(F)F)[C@H]1CCCS1	2

C17H30N2O3S (±1.4 kJ/mol)

isomer	relative enthalpy (kJ/mol)
CC(=O)N[C@H]1C[C@H]2CCCCC[C@]23CNC[C@H](S(C)(=O)=O)[C@@H]3C1	0
CC(=O)N[C@H]1C[C@H]2CCCCC[C@]23CNC[C@H](S(C)(=O)=O)[C@H]3C1	4
CC(=O)N[C@H]1C[C@H]2CCCCC[C@@]23CNC[C@H](S(C)(=O)=O)[C@H]3C1	8
CC(=O)N[C@H]1C[C@H]2CCCCC[C@]23CNC[C@@H](S(C)(=O)=O)[C@@H]3C1	14

C7H9FOS (±1.9 kJ/mol)

isomer	relative enthalpy (kJ/mol)
OC[C@H](F)Cc1cccs1	0
FCCSCc1ccco1	55
C=C/C=C(\SC)C(=O)CF	112
C=C[C@H](CF)S/C=C/C=O	128
C[S@](=O)/C=C/C=C/C=C\F	196

C9H6FN (±2 kJ/mol)

isomer	relative enthalpy (kJ/mol)
Fc1ccc2ncccc2c1	0
Fc1cccc2ncccc12	1
Fc1ccc2cnccc2c1	4
Fc1cccc2cnccc12	7

C17H20O2 (±1.2 kJ/mol)

isomer	relative enthalpy (kJ/mol)
O[C@H](c1cccc2ccccc12)[C@@H]1CCCOCC1	0
O[C@H](c1cccc2ccccc12)[C@H]1CCCOCC1	0

C3H8FN (±1 kJ/mol)

isomer	relative enthalpy (kJ/mol)
CC[C@H](N)F	0
C[C@H](F)CN	29
C[C@H](N)CF	36
CCNCF	43
NCCCF	50

C6H6F3NO3 (±1 kJ/mol)

isomer	relative enthalpy (kJ/mol)
COC(=O)/C=C/C=N/OC(F)(F)F	0
COC(=O)/C=C\C=N\OC(F)(F)F	3
COC(=O)/C=C/C=N\OC(F)(F)F	5
COC(=O)/C=C\C=N/OC(F)(F)F	9